## Conformers, computed (gas phase, atoms numbered as in the SMILES, hydrogens last, from a machine-learned potential, ±0.004 eV)

### N#CC[N@@]1C[C@H]1c1ccc(C#N)cc1

conformer: shape | relative energy (eV)
1: C2-C3-N4-C5 -157°; C5-C6-C7-C8 -31° | 0.000
2: C2-C3-N4-C5 -14°; C5-C6-C7-C8 148° | 0.033
3: C2-C3-N4-C5 85°; C5-C6-C7-C8 -25° | 0.035

### CO[C@@H](F)N(C)c1ncoc1S(C)(=O)=O

1: C1-O2-C3-F4 69°; O2-C3-N5-C6 -40°; C3-N5-C7-N8 170°; O10-C11-S12-C13 -92° | 0.000
2: C1-O2-C3-F4 70°; O2-C3-N5-C6 -66°; C3-N5-C7-N8 138°; O10-C11-S12-C13 71° | 0.008
3: C1-O2-C3-F4 69°; O2-C3-N5-C6 -78°; C3-N5-C7-N8 146°; O10-C11-S12-C13 109° | 0.011
4: C1-O2-C3-F4 64°; O2-C3-N5-C6 -50°; C3-N5-C7-N8 7°; O10-C11-S12-C13 84° | 0.049
5: C1-O2-C3-F4 65°; O2-C3-N5-C6 -55°; C3-N5-C7-N8 -18°; O10-C11-S12-C13 -7° | 0.099

### C#CCN[C@@H]1C[C@@H]2CC[C@@H](B(O)O)[C@H]2N[C@H]1C(=O)O

1: C2-C3-N4-C5 -171°; C3-N4-C5-C6 -73°; C9-C10-B11-O12 27°; C10-B11-O12-H33 178°; C10-B11-O13-H34 -178°; N4 on C5 equatorial; C8 on C7 equatorial; C10 on C14 equatorial; C17 on C16 equatorial; hydrogen bond N4-H···O18 2.18 Å; hydrogen bond O19-H···N15 1.92 Å | 0.000
2: C2-C3-N4-C5 60°; C3-N4-C5-C6 -113°; C9-C10-B11-O12 -146°; C10-B11-O12-H33 4°; C10-B11-O13-H34 3°; N4 on C5 equatorial; C8 on C7 equatorial; C10 on C14 equatorial; C17 on C16 equatorial | 0.069
3: C2-C3-N4-C5 -57°; C3-N4-C5-C6 -72°; C9-C10-B11-O12 173°; C10-B11-O12-H33 -180°; C10-B11-O13-H34 -179°; N4 on C5 equatorial; C8 on C7 equatorial; C10 on C14 equatorial; C17 on C16 equatorial; hydrogen bond N15-H···O12 2.23 Å | 0.093
4: C2-C3-N4-C5 -65°; C3-N4-C5-C6 -63°; C9-C10-B11-O12 80°; C10-B11-O12-H33 -179°; C10-B11-O13-H34 177°; N4 on C5 equatorial; C8 on C7 equatorial; C10 on C14 equatorial; C17 on C16 equatorial; hydrogen bond N15-H···O12 2.29 Å | 0.098
5: C2-C3-N4-C5 -68°; C3-N4-C5-C6 -72°; C9-C10-B11-O12 27°; C10-B11-O12-H33 174°; C10-B11-O13-H34 -175°; N4 on C5 equatorial; C8 on C7 equatorial; C10 on C14 equatorial; C17 on C16 equatorial | 0.119

### C#CCN[C@@H]1C[C@H]2CC[C@@H](B(O)O)[C@@H]2N[C@H]1C(=O)O

1: C2-C3-N4-C5 -59°; C3-N4-C5-C6 -52°; C9-C10-B11-O12 -62°; C10-B11-O12-H33 179°; C10-B11-O13-H34 -2°; N4 on C5 axial; C8 on C7 equatorial; C10 on C14 equatorial; C17 on C16 axial; hydrogen bond O13-H···O18 2.15 Å | 0.000
2: C2-C3-N4-C5 176°; C3-N4-C5-C6 -154°; C9-C10-B11-O12 93°; C10-B11-O12-H33 3°; C10-B11-O13-H34 178°; N4 on C5 axial; C8 on C7 equatorial; C10 on C14 equatorial; C17 on C16 axial; hydrogen bond O19-H···N15 1.94 Å | 0.058
3: C2-C3-N4-C5 -172°; C3-N4-C5-C6 -162°; C9-C10-B11-O12 91°; C10-B11-O12-H33 3°; C10-B11-O13-H34 177°; N4 on C5 axial; C8 on C7 equatorial; C10 on C14 equatorial; C17 on C16 axial; hydrogen bond O19-H···N15 1.93 Å | 0.146
4: C2-C3-N4-C5 -59°; C3-N4-C5-C6 -142°; C9-C10-B11-O12 -162°; C10-B11-O12-H33 5°; C10-B11-O13-H34 -3°; N4 on C5 axial; C8 on C7 equatorial; C10 on C14 equatorial; C17 on C16 axial | 0.191
5: C2-C3-N4-C5 48°; C3-N4-C5-C6 175°; C9-C10-B11-O12 118°; C10-B11-O12-H33 -1°; C10-B11-O13-H34 -1°; N4 on C5 axial; C8 on C7 equatorial; C10 on C14 equatorial; C17 on C16 axial | 0.222

### CC(=O)Nc1cc(C(F)(F)F)no1

1: C1-C2-N4-C5 -177°; C2-N4-C5-C6 -1°; C6-C7-C8-F9 60° | 0.000
2: C1-C2-N4-C5 -179°; C2-N4-C5-C6 -1°; C6-C7-C8-F9 0° | 0.022
3: C1-C2-N4-C5 -1°; C2-N4-C5-C6 1°; C6-C7-C8-F9 -1° | 0.145
4: C1-C2-N4-C5 0°; C2-N4-C5-C6 179°; C6-C7-C8-F9 -1° | 0.180

### CP(C)NC(=O)O

1: C1-P2-N4-C5 51°; P2-N4-C5-O6 0°; N4-C5-O7-H15 180° | 0.000
2: C1-P2-N4-C5 52°; P2-N4-C5-O6 180°; N4-C5-O7-H15 180° | 0.082
3: C1-P2-N4-C5 -168°; P2-N4-C5-O6 0°; N4-C5-O7-H15 179° | 0.115
4: C1-P2-N4-C5 -128°; P2-N4-C5-O6 179°; N4-C5-O7-H15 180° | 0.121
5: C1-P2-N4-C5 -129°; P2-N4-C5-O6 -180°; N4-C5-O7-H15 0° | 0.190